## Reaction thermochemistry, computed (gas phase, 298.15 K, machine-learned potential, ±0.7 kcal/mol)

reaction: ΔH (kcal/mol), Gibbs energy of reaction (kcal/mol), log10 K
- CSC1CCN(C(C)=O)C1Cl + Cl ⇌ CSC1CCN(C(C)=O)C1 + ClCl: 33.7, 33.1, -24.3
- CSC1(Cl)CCN(C(C)C)C1 + Cl ⇌ CSC1CCN(C(C)C)C1 + ClCl: 30.1, 29.0, -21.3
- CS(=O)C1CCN(C(F)(F)F)C1 + O ⇌ CSC1CCN(C(F)(F)F)C1 + OO: 52.6, 50.6, -37.1
- CSC1CCN(C(N)=O)C1Cl + Cl ⇌ CSC1CCN(C(N)=O)C1 + ClCl: 33.9, 32.9, -24.1